# Calculated reaction energies (isolated molecules, 298.15 K, ±0.7 kcal/mol)

reaction,ΔH (kcal/mol)
O=[N+]([O-])c1cnccc1C1CC1 + ClCl = O=[N+]([O-])c1cnccc1C1(Cl)CC1 + Cl,-25.8
O=[N+]([O-])c1cnccc1S + ClCl = O=[N+]([O-])c1cncc(Cl)c1S + Cl,-26.8